# Deprotonation enthalpies (calculated, gas phase, 298.15 K, machine-learned potential, ±0.5 kcal/mol)

## CSCC(=N)O

ion formed: atom, deprotonation enthalpy (kcal/mol)
CSCC(=N)[O-]: O, 345.5

## Nc1ccc(CC(=O)Cc2ccccc2)cc1

Nc1ccc(CC(=O)[CH-]c2ccccc2)cc1: C, 348.8
Nc1ccc([CH-]C(=O)Cc2ccccc2)cc1: C, 350.6
[NH-]c1ccc(CC(=O)Cc2ccccc2)cc1: N, 359.0

## NC(=O)CC(=O)C=CCCO

NC(=O)[CH-]C(=O)C=CCCO: C, 330.8
[NH-]C(=O)CC(=O)C=CCCO: N, 345.2